## Conformers (calculated, gas phase, atoms numbered as in the SMILES, hydrogens last, machine-learned potential, ±0.4 kJ/mol)

### CC(=O)[C@@](N)(C#N)CBr

{"conformer": "1", "shape": "C1-C2-C4-N5 175°; C2-C4-N5-H13 -66°; C2-C4-C8-Br9 59°", "relative_energy_kj_per_mol": 0.0}
{"conformer": "2", "shape": "C1-C2-C4-N5 -50°; C2-C4-N5-H13 -171°; C2-C4-C8-Br9 -180°", "relative_energy_kj_per_mol": 3.2}
{"conformer": "3", "shape": "C1-C2-C4-N5 -29°; C2-C4-N5-H13 -78°; C2-C4-C8-Br9 71°", "relative_energy_kj_per_mol": 6.0}
{"conformer": "4", "shape": "C1-C2-C4-N5 20°; C2-C4-N5-H13 -169°; C2-C4-C8-Br9 180°", "relative_energy_kj_per_mol": 7.1}
{"conformer": "5", "shape": "C1-C2-C4-N5 72°; C2-C4-N5-H13 179°; C2-C4-C8-Br9 -59°", "relative_energy_kj_per_mol": 11.4}

16
CC(=O)[C@@](N)(C#N)CBr conformer 1, 0.0 kJ/mol
C 0.831 1.452 1.044
C 0.926 0.574 -0.170
O 1.726 0.745 -1.054
C -0.066 -0.631 -0.279
N 0.016 -1.341 -1.534
C 0.277 -1.554 0.820
N 0.554 -2.232 1.716
C -1.507 -0.182 -0.029
Br -2.035 1.177 -1.308
H 0.737 0.857 1.952
H 1.713 2.082 1.098
H -0.054 2.085 0.958
H -0.291 -0.715 -2.270
H 0.987 -1.548 -1.735
H -2.179 -1.022 -0.165
H -1.631 0.252 0.956

16
CC(=O)[C@@](N)(C#N)CBr conformer 2, 3.2 kJ/mol
C -1.467 0.052 1.553
C -1.107 0.324 0.121
O -1.860 0.835 -0.668
C 0.331 -0.077 -0.322
N 1.270 0.480 0.640
C 0.366 -1.557 -0.379
N 0.364 -2.714 -0.349
C 0.579 0.517 -1.700
Br 2.347 0.069 -2.358
H -0.924 0.745 2.195
H -1.189 -0.964 1.835
H -2.533 0.199 1.685
H 2.214 0.361 0.289
H 1.216 -0.012 1.522
H -0.134 0.142 -2.423
H 0.527 1.598 -1.640

16
CC(=O)[C@@](N)(C#N)CBr conformer 3, 6.0 kJ/mol
C 1.012 -0.463 -1.826
C 0.831 0.424 -0.632
O 1.417 1.464 -0.472
C -0.152 -0.076 0.476
N -1.192 -0.908 -0.105
C 0.660 -0.926 1.365
N 1.292 -1.580 2.079
C -0.631 1.112 1.318
Br -1.824 2.234 0.284
H 1.858 -0.104 -2.402
H 0.109 -0.446 -2.434
H 1.158 -1.495 -1.512
H -1.879 -0.311 -0.552
H -1.670 -1.430 0.618
H -1.194 0.768 2.179
H 0.203 1.737 1.615

16
CC(=O)[C@@](N)(C#N)CBr conformer 4, 7.1 kJ/mol
C -1.879 0.273 -0.881
C -1.094 0.243 0.396
O -1.598 0.237 1.491
C 0.455 0.140 0.282
N 0.917 0.557 -1.026
C 1.052 0.923 1.384
N 1.553 1.586 2.189
C 0.740 -1.349 0.482
Br 2.631 -1.754 0.382
H -2.933 0.172 -0.643
H -1.550 -0.517 -1.553
H -1.704 1.213 -1.403
H 1.893 0.306 -1.132
H 0.856 1.562 -1.123
H 0.398 -1.670 1.460
H 0.262 -1.921 -0.307

### CC(=O)[C@@](N)(C#N)CF

{"conformer": "1", "shape": "C1-C2-C4-N5 172°; C2-C4-N5-H13 -68°; C2-C4-C8-F9 57°", "relative_energy_kj_per_mol": 0.0}
{"conformer": "2", "shape": "C1-C2-C4-N5 174°; C2-C4-N5-H13 142°; C2-C4-C8-F9 -68°; hydrogen bond N5-H···O3 2.09 Å", "relative_energy_kj_per_mol": 0.1}
{"conformer": "3", "shape": "C1-C2-C4-N5 -49°; C2-C4-N5-H13 -169°; C2-C4-C8-F9 177°", "relative_energy_kj_per_mol": 2.1}
{"conformer": "4", "shape": "C1-C2-C4-N5 166°; C2-C4-N5-H13 40°; C2-C4-C8-F9 178°", "relative_energy_kj_per_mol": 3.6}
{"conformer": "5", "shape": "C1-C2-C4-N5 -66°; C2-C4-N5-H13 177°; C2-C4-C8-F9 177°", "relative_energy_kj_per_mol": 5.0}

16
CC(=O)[C@@](N)(C#N)CF conformer 1, 0.0 kJ/mol
C 0.230 1.715 0.941
C -0.719 0.810 0.207
O -1.907 0.998 0.152
C -0.123 -0.440 -0.517
N -1.128 -1.336 -1.043
C 0.726 0.060 -1.613
N 1.412 0.492 -2.437
C 0.782 -1.216 0.436
F 0.033 -1.557 1.548
H 1.132 1.894 0.358
H 0.518 1.237 1.878
H -0.269 2.653 1.160
H -1.602 -1.765 -0.257
H -1.835 -0.794 -1.525
H 1.119 -2.130 -0.048
H 1.631 -0.620 0.762

16
CC(=O)[C@@](N)(C#N)CF conformer 2, 0.1 kJ/mol
C -1.339 0.614 -1.367
C -1.107 0.224 0.061
O -1.953 0.314 0.916
C 0.296 -0.318 0.456
N 0.349 -0.491 1.892
C 0.513 -1.573 -0.290
N 0.682 -2.572 -0.846
C 1.400 0.689 0.108
F 1.548 0.842 -1.255
H -0.941 -0.138 -2.046
H -0.810 1.543 -1.578
H -2.403 0.753 -1.524
H 0.872 -1.313 2.152
H -0.595 -0.556 2.253
H 2.341 0.332 0.519
H 1.145 1.650 0.551

16
CC(=O)[C@@](N)(C#N)CF conformer 3, 2.1 kJ/mol
C 1.700 0.272 -1.230
C 0.320 0.706 -0.832
O -0.283 1.598 -1.374
C -0.338 -0.063 0.340
N -0.216 -1.494 0.102
C 0.333 0.372 1.586
N 0.917 0.690 2.533
C -1.815 0.299 0.390
F -2.409 -0.442 1.397
H 1.647 -0.719 -1.681
H 2.348 0.212 -0.355
H 2.104 0.977 -1.948
H -0.806 -1.986 0.762
H 0.732 -1.808 0.262
H -2.279 0.032 -0.555
H -1.955 1.354 0.601

16
CC(=O)[C@@](N)(C#N)CF conformer 4, 3.6 kJ/mol
C -0.041 -2.013 -0.114
C 0.114 -0.835 0.804
O 0.238 -0.936 1.997
C 0.139 0.577 0.159
N -0.037 1.564 1.194
C 1.437 0.674 -0.552
N 2.458 0.738 -1.094
C -0.990 0.725 -0.858
F -0.952 2.006 -1.367
H 0.626 -1.928 -0.971
H -1.065 -2.048 -0.490
H 0.167 -2.924 0.437
H 0.488 1.302 2.017
H 0.245 2.480 0.877
H -0.885 0.031 -1.690
H -1.942 0.587 -0.348

### CC(=O)[C@@](N)(C#N)CN

{"conformer": "1", "shape": "C1-C2-C4-N5 168°; C2-C4-N5-H13 149°; C2-C4-C8-N9 54°; C4-C8-N9-H17 59°", "relative_energy_kj_per_mol": 0.0}
{"conformer": "2", "shape": "C1-C2-C4-N5 -150°; C2-C4-N5-H13 -35°; C2-C4-C8-N9 177°; C4-C8-N9-H17 77°", "relative_energy_kj_per_mol": 6.6}
{"conformer": "3", "shape": "C1-C2-C4-N5 -51°; C2-C4-N5-H13 -165°; C2-C4-C8-N9 177°; C4-C8-N9-H17 81°; hydrogen bond N5-H···N9 2.29 Å", "relative_energy_kj_per_mol": 6.6}
{"conformer": "4", "shape": "C1-C2-C4-N5 -135°; C2-C4-N5-H13 -165°; C2-C4-C8-N9 -63°; C4-C8-N9-H17 163°", "relative_energy_kj_per_mol": 8.1}
{"conformer": "5", "shape": "C1-C2-C4-N5 -131°; C2-C4-N5-H13 -167°; C2-C4-C8-N9 -63°; C4-C8-N9-H17 -57°", "relative_energy_kj_per_mol": 12.9}

18
CC(=O)[C@@](N)(C#N)CN conformer 1, 0.0 kJ/mol
C 0.782 0.290 -1.919
C 1.142 -0.119 -0.522
O 2.148 -0.724 -0.246
C 0.168 0.291 0.614
N 0.540 -0.422 1.820
C 0.267 1.759 0.756
N 0.329 2.908 0.879
C -1.275 -0.069 0.234
N -1.298 -1.481 -0.102
H 0.438 1.323 -1.949
H 1.648 0.164 -2.560
H -0.026 -0.354 -2.264
H 0.325 0.115 2.647
H 1.534 -0.619 1.795
H -1.915 0.215 1.076
H -1.587 0.517 -0.630
H -0.986 -2.012 0.702
H -2.234 -1.782 -0.330

18
CC(=O)[C@@](N)(C#N)CN conformer 2, 6.6 kJ/mol
C -0.108 0.319 2.341
C -0.060 1.035 1.026
O -0.409 2.182 0.883
C 0.407 0.252 -0.220
N 1.039 1.161 -1.147
C 1.359 -0.810 0.162
N 2.050 -1.692 0.450
C -0.849 -0.445 -0.805
N -0.476 -1.137 -2.027
H -0.571 -0.662 2.235
H 0.910 0.150 2.691
H -0.651 0.922 3.061
H 0.561 2.052 -1.087
H 0.941 0.788 -2.084
H -1.556 0.347 -1.049
H -1.299 -1.091 -0.044
H 0.008 -2.001 -1.818
H -1.295 -1.373 -2.569

18
CC(=O)[C@@](N)(C#N)CN conformer 3, 6.6 kJ/mol
C -0.428 -1.599 -1.880
C 0.016 -0.239 -1.420
O 0.322 0.648 -2.178
C 0.043 -0.007 0.108
N -1.239 -0.411 0.666
C 1.177 -0.787 0.661
N 2.049 -1.407 1.102
C 0.270 1.474 0.419
N 0.225 1.671 1.864
H -1.497 -1.700 -1.701
H -0.226 -1.704 -2.941
H 0.085 -2.382 -1.321
H -1.292 -0.019 1.601
H -1.309 -1.416 0.746
H 1.195 1.797 -0.057
H -0.552 2.019 -0.039
H 1.108 1.422 2.289
H 0.052 2.641 2.082

18
CC(=O)[C@@](N)(C#N)CN conformer 4, 8.1 kJ/mol
C -0.819 -1.568 -1.286
C 0.422 -0.994 -0.687
O 1.433 -1.627 -0.497
C 0.441 0.494 -0.248
N 1.689 1.061 -0.724
C -0.686 1.247 -0.824
N -1.598 1.848 -1.205
C 0.295 0.521 1.288
N -0.980 -0.045 1.699
H -1.066 -1.035 -2.204
H -1.645 -1.425 -0.591
H -0.667 -2.623 -1.491
H 1.882 1.942 -0.265
H 2.432 0.408 -0.503
H 1.103 -0.095 1.680
H 0.460 1.553 1.617
H -0.966 -0.284 2.680
H -1.729 0.621 1.561

### CC(=O)[C@@](N)(C#N)C[Si](C)(C)C

{"conformer": "1", "shape": "C1-C2-C4-N5 -157°; C2-C4-N5-H16 66°; C2-C4-C8-Si9 169°; C4-C8-Si9-C10 43°", "relative_energy_kj_per_mol": 0.0}
{"conformer": "2", "shape": "C1-C2-C4-N5 170°; C2-C4-N5-H16 159°; C2-C4-C8-Si9 71°; C4-C8-Si9-C10 83°", "relative_energy_kj_per_mol": 1.0}
{"conformer": "3", "shape": "C1-C2-C4-N5 -174°; C2-C4-N5-H16 55°; C2-C4-C8-Si9 170°; C4-C8-Si9-C10 -80°", "relative_energy_kj_per_mol": 1.4}
{"conformer": "4", "shape": "C1-C2-C4-N5 -37°; C2-C4-N5-H16 -173°; C2-C4-C8-Si9 73°; C4-C8-Si9-C10 -160°", "relative_energy_kj_per_mol": 6.2}